Vibrations (computed, gas phase, harmonic)

C=C(Cl)[C@H]1[C@H](OC(=O)C2(/C=N\O)CC2)[C@](F)(Br)O[C@H]1NO, C11H13BrClFN2O5

Frequencies (harmonic, cm-1): 16, 20, 25, 44, 52, 58, 67, 91, 105, 118, 134, 160, 166, 214, 225, 244, 267, 276, 298, 304, 312, 334, 337, 374, 412, 423, 438, 496, 515, 530, 560, 577, 592, 626, 696, 717, 737, 750, 764, 771, 794, 842, 872, 892, 924, 928, 938, 943, 969, 983, 990, 1012, 1031, 1053, 1069, 1080, 1098, 1102, 1125, 1140, 1168, 1190, 1198, 1208, 1217, 1272, 1311, 1316, 1336, 1337, 1357, 1370, 1384, 1386, 1405, 1421, 1446, 1465, 1501, 1505, 1688, 1696, 1791, 3056, 3104, 3116, 3148, 3159, 3162, 3186, 3245, 3261, 3262, 3501, 3830, 3837
Zero-point energy: 649 kJ/mol
Entropy at 298.15 K (vibrations below 60 cm^-1 counted as 60): 648.2 J/(mol K)
Rotational constants (GHz): 0.279, 0.199, 0.148

C=C(Cl)[C@H]1[C@@H](NO)O[C@@](F)(Br)[C@H]1OC(=O)C1(/C=N/O)CC1, C11H13BrClFN2O5

Frequencies (harmonic, cm-1): 15, 22, 26, 38, 39, 58, 71, 86, 124, 146, 156, 178, 192, 200, 216, 247, 259, 278, 296, 300, 322, 342, 378, 404, 415, 416, 444, 452, 470, 502, 508, 558, 610, 648, 704, 712, 738, 757, 787, 805, 813, 837, 869, 893, 911, 931, 938, 958, 961, 983, 1003, 1013, 1024, 1048, 1057, 1070, 1080, 1104, 1105, 1133, 1155, 1168, 1185, 1212, 1245, 1284, 1289, 1315, 1330, 1345, 1352, 1367, 1383, 1390, 1419, 1434, 1458, 1462, 1499, 1516, 1687, 1698, 1814, 3051, 3120, 3137, 3154, 3162, 3164, 3173, 3254, 3268, 3278, 3494, 3705, 3843
Zero-point energy: 649 kJ/mol
Entropy at 298.15 K (vibrations below 60 cm^-1 counted as 60): 642.1 J/(mol K)
Rotational constants (GHz): 0.240, 0.214, 0.182

COc1ccc(Br)cc1, C7H7BrO

Frequencies (harmonic, cm-1): 73, 130, 180, 251, 267, 318, 328, 422, 488, 511, 612, 639, 710, 809, 816, 838, 944, 973, 1024, 1079, 1101, 1123, 1183, 1192, 1213, 1282, 1325, 1330, 1437, 1480, 1507, 1517, 1532, 1626, 1646, 3023, 3092, 3161, 3201, 3206, 3216, 3225
Zero-point energy: 323 kJ/mol
Entropy at 298.15 K (vibrations below 60 cm^-1 counted as 60): 383.8 J/(mol K)
Rotational constants (GHz): 4.826, 0.461, 0.422

FCOc1cc(NCc2cnnnc2)c[nH]1, C9H10FN5O

Frequencies (harmonic, cm-1): 21, 30, 43, 67, 91, 147, 161, 196, 229, 262, 302, 363, 370, 381, 422, 438, 504, 551, 594, 614, 633, 664, 673, 685, 718, 748, 770, 785, 845, 913, 959, 976, 992, 1005, 1046, 1052, 1058, 1091, 1104, 1124, 1142, 1180, 1195, 1219, 1254, 1261, 1305, 1318, 1330, 1353, 1387, 1410, 1427, 1454, 1484, 1509, 1523, 1540, 1577, 1595, 1621, 1650, 2968, 3071, 3080, 3166, 3169, 3208, 3267, 3282, 3592, 3697
Zero-point energy: 520 kJ/mol
Entropy at 298.15 K (vibrations below 60 cm^-1 counted as 60): 500.5 J/(mol K)
Rotational constants (GHz): 1.443, 0.220, 0.212

CSc1cc(C(F)(F)F)no1, C5H4F3NOS

Frequencies (harmonic, cm-1): 14, 20, 98, 121, 176, 201, 240, 294, 374, 422, 436, 524, 558, 593, 651, 729, 733, 759, 788, 940, 984, 986, 986, 1003, 1090, 1190, 1192, 1236, 1292, 1367, 1473, 1486, 1489, 1503, 1602, 3067, 3167, 3171, 3289
Zero-point energy: 241 kJ/mol
Entropy at 298.15 K (vibrations below 60 cm^-1 counted as 60): 427.2 J/(mol K)
Rotational constants (GHz): 2.817, 0.457, 0.423

CN(C)[C@H]1C[C@H]1[N+](=O)[O-], C5H10N2O2

Frequencies (harmonic, cm-1): 52, 86, 119, 199, 243, 252, 308, 323, 374, 457, 501, 542, 640, 766, 794, 840, 870, 963, 980, 1067, 1072, 1088, 1108, 1126, 1128, 1151, 1199, 1216, 1260, 1325, 1357, 1410, 1414, 1445, 1469, 1491, 1493, 1504, 1509, 1522, 1608, 2952, 2956, 3052, 3086, 3089, 3134, 3138, 3159, 3236, 3260
Zero-point energy: 415 kJ/mol
Entropy at 298.15 K (vibrations below 60 cm^-1 counted as 60): 394.0 J/(mol K)
Rotational constants (GHz): 2.573, 1.307, 1.117